# Enthalpies of isomers, calculated (isolated molecules, 298.15 K)

## C12H19NO7S (±1.3 kJ/mol)

isomer: relative enthalpy (kJ/mol)
- CCOc1cc(OC[C@H](N)[C@H](CO)O[C@H](O)C(=O)O)cs1: 0
- CCOc1cc(OC[C@H](N)[C@H](CO)O[C@@H](O)C(=O)O)cs1: 3
- CCOc1cc(OC[C@H](N)[C@@H](CO)O[C@H](O)C(=O)O)cs1: 9
- CCOc1cc(OC[C@H](N)[C@@H](CO)O[C@@H](O)C(=O)O)cs1: 18

## C12H12O3 (±1 kJ/mol)

- C=C/C=C(\O)C(=O)c1ccc(OC)cc1: 0
- C=C/C=C(/O)C(=O)c1ccc(OC)cc1: 18

## C11H19N5O (±3 kJ/mol)

- C1CN[C@H]2O[C@@H](CCc3nn[nH]n3)CC[C@@H]2C1: 0
- CCO[C@H]1NCCC[C@@H](/N=C/n2ccnc2)N1: 7
- C[C@H]1[C@H]([C@H](C(N)=O)N(C)c2c[nH]nn2)C[C@@H]1C: 14
- CC[C@H]1C[C@@H](NO)C[C@@H](Nc2cnncn2)C1: 108
- CCc1c([C@](N)(NN)C(C)(C)C)noc1C#N: 138
- CCC1(/N=C/c2nnon2)CCCNCCC1: 242

## C12H18N6O2S2 (±1.3 kJ/mol)

- CC[C@H](C)O[C@@](NC(C)=O)(Nc1nnsc1N)c1cncs1: 0
- CC[C@H](C)O[C@](NC(C)=O)(Nc1nnsc1N)c1cncs1: 5